Calculated heats of reaction (gas phase, 298.15 K, from a machine-learned potential, ±0.02 eV):

reaction                               heat of reaction (eV)
CNC(=O)C(N)Cl + C ⇌ CC(N)Cl + CNC=O    0.230
CNC(=O)C(N)Cl + C ⇌ CNC(C)=O + NCCl    0.149
C=CC=CCC(C)C + C ⇌ C=CC + C=CCC(C)C    0.378
C=CC=CCC(C)C + [H][H] ⇌ C=CCCCC(C)C    -1.006
NNCc1ccsc1 + C ⇌ CNN + Cc1ccsc1        0.196
NNCc1ccsc1 + ClCl ⇌ NNCc1ccsc1Cl + Cl  -1.119